Relaxed molecules: calculated positions (Å); atoms in the order of the SMILES, hydrogens last

16
C6H8O2
C -0.965 2.163 -0.722
C 0.069 1.364 -0.977
C 0.856 0.657 0.087
C 0.602 -0.836 0.054
C 1.552 -1.680 -0.282
O 2.391 -2.430 -0.584
C -0.752 -1.366 0.432
O -1.066 -1.117 1.796
H -1.518 2.641 -1.518
H -1.280 2.358 0.294
H 0.362 1.168 -2.003
H 1.921 0.853 -0.039
H 0.565 1.035 1.068
H -1.518 -0.837 -0.135
H -0.829 -2.430 0.197
H -0.391 -1.540 2.332

Bonds of each atom but hydrogen, with their lengths:
C1: C2 1.331, H9 1.081, H10 1.081
C2: C1 1.331, C3 1.500, H11 1.085
C3: C2 1.500, C4 1.515, H12 1.090, H13 1.091
C4: C3 1.515, C5 1.314, C7 1.502
C5: C4 1.314, O6 1.165
O6: C5 1.165
C7: C4 1.502, O8 1.422, H14 1.090, H15 1.092
O8: C7 1.422, H16 0.960

Double bonds: C1=C2, C4=C5, C5=O6

SMILES: C=CCC(=C=O)CO

15
C5H6N2O2
N 0.542 -1.278 2.584
C 0.436 -1.342 1.435
C 0.307 -1.345 -0.022
C -0.566 -0.202 -0.525
C -0.204 1.167 0.025
C 1.095 1.691 -0.525
O 1.751 1.119 -1.361
N -2.030 -0.385 -0.258
O -2.310 -1.423 0.283
H -0.110 -2.299 -0.335
H 1.298 -1.237 -0.460
H -0.502 -0.164 -1.616
H -0.141 1.152 1.116
H -0.988 1.887 -0.227
H 1.425 2.660 -0.116

Bonds of each atom but hydrogen, with their lengths:
N1: C2 1.156
C2: N1 1.156, C3 1.463
C3: C2 1.463, C4 1.524, H10 1.087, H11 1.089
C4: C3 1.524, C5 1.519, N8 1.499, H12 1.094
C5: C4 1.519, C6 1.505, H13 1.093, H14 1.094
C6: C5 1.505, O7 1.207, H15 1.102
O7: C6 1.207
N8: C4 1.499, O9 1.204
O9: N8 1.204

Double bonds: C6=O7, N8=O9
Triple bond: N1#C2

SMILES: N#CC[C@H](CC=O)N=O